Computed conformers (isolated molecules, atoms numbered as in the SMILES, hydrogens last, from a machine-learned potential, ±0.4 kJ/mol)

CC(=O)N[C@H]1C[C@H](OC(C)=O)OC1=O:

{"conformer": "1", "shape": "C1-C2-N4-C5 174°; C2-N4-C5-C6 73°; C6-C7-O8-C9 162°; C7-O8-C9-C10 176°", "delta_e_kj_per_mol": 0.00}
{"conformer": "2", "shape": "C1-C2-N4-C5 170°; C2-N4-C5-C6 76°; C6-C7-O8-C9 88°; C7-O8-C9-C10 179°", "delta_e_kj_per_mol": 2.54}
{"conformer": "3", "shape": "C1-C2-N4-C5 170°; C2-N4-C5-C6 77°; C6-C7-O8-C9 87°; C7-O8-C9-C10 180°", "delta_e_kj_per_mol": 3.17}
{"conformer": "4", "shape": "C1-C2-N4-C5 170°; C2-N4-C5-C6 68°; C6-C7-O8-C9 -58°; C7-O8-C9-C10 -178°", "delta_e_kj_per_mol": 7.64}
{"conformer": "5", "shape": "C1-C2-N4-C5 -171°; C2-N4-C5-C6 -68°; C6-C7-O8-C9 85°; C7-O8-C9-C10 177°", "delta_e_kj_per_mol": 8.33}

CC(=O)N[C@H]1C[C@@H](OC(C)=O)OC1=O:

{"conformer": "1", "shape": "C1-C2-N4-C5 173°; C2-N4-C5-C6 74°; C6-C7-O8-C9 -162°; C7-O8-C9-C10 -178°", "delta_e_kj_per_mol": 0.00}
{"conformer": "2", "shape": "C1-C2-N4-C5 174°; C2-N4-C5-C6 75°; C6-C7-O8-C9 -87°; C7-O8-C9-C10 -178°", "delta_e_kj_per_mol": 6.05}
{"conformer": "3", "shape": "C1-C2-N4-C5 172°; C2-N4-C5-C6 75°; C6-C7-O8-C9 -83°; C7-O8-C9-C10 -179°", "delta_e_kj_per_mol": 9.29}
{"conformer": "4", "shape": "C1-C2-N4-C5 169°; C2-N4-C5-C6 77°; C6-C7-O8-C9 -84°; C7-O8-C9-C10 -179°", "delta_e_kj_per_mol": 9.86}
{"conformer": "5", "shape": "C1-C2-N4-C5 176°; C2-N4-C5-C6 123°; C6-C7-O8-C9 -163°; C7-O8-C9-C10 -175°", "delta_e_kj_per_mol": 9.87}

C[C@H](CS(C)(=O)=O)c1c(Cl)nnc([P@](C)C[N+](=O)[O-])c1[C@](C)(N)O:

{"conformer": "1", "shape": "C1-C2-C3-S4 90°; C2-C3-S4-C5 179°; C1-C2-C8-C9 70°; N12-C13-P14-C15 -17°; C13-P14-C16-N17 46°; hydrogen bond N23-H···O6 2.21 Å", "delta_e_kj_per_mol": 0.00}
{"conformer": "2", "shape": "C1-C2-C3-S4 -178°; C2-C3-S4-C5 89°; C1-C2-C8-C9 68°; N12-C13-P14-C15 69°; C13-P14-C16-N17 -84°; hydrogen bond N23-H···O7 1.96 Å", "delta_e_kj_per_mol": 2.13}
{"conformer": "3", "shape": "C1-C2-C3-S4 74°; C2-C3-S4-C5 70°; C1-C2-C8-C9 62°; N12-C13-P14-C15 59°; C13-P14-C16-N17 -84°", "delta_e_kj_per_mol": 6.86}
{"conformer": "4", "shape": "C1-C2-C3-S4 -179°; C2-C3-S4-C5 -49°; C1-C2-C8-C9 -96°; N12-C13-P14-C15 4°; C13-P14-C16-N17 -142°; hydrogen bond N23-H···O7 2.21 Å", "delta_e_kj_per_mol": 12.53}
{"conformer": "5", "shape": "C1-C2-C3-S4 66°; C2-C3-S4-C5 163°; C1-C2-C8-C9 61°; N12-C13-P14-C15 78°; C13-P14-C16-N17 63°", "delta_e_kj_per_mol": 18.42}

C[C@H](CS(C)(=O)=O)c1c(Cl)nnc([P@@](C)C[N+](=O)[O-])c1[C@](C)(N)O:

{"conformer": "1", "shape": "C1-C2-C3-S4 171°; C2-C3-S4-C5 160°; C1-C2-C8-C9 66°; N12-C13-P14-C15 -5°; C13-P14-C16-N17 -20°; hydrogen bond N23-H···O7 2.21 Å; hydrogen bond O24-H···O19 1.99 Å", "delta_e_kj_per_mol": 0.00}
{"conformer": "2", "shape": "C1-C2-C3-S4 85°; C2-C3-S4-C5 83°; C1-C2-C8-C9 70°; N12-C13-P14-C15 -10°; C13-P14-C16-N17 70°; hydrogen bond N23-H···O18 2.18 Å", "delta_e_kj_per_mol": 7.72}
{"conformer": "3", "shape": "C1-C2-C3-S4 161°; C2-C3-S4-C5 -75°; C1-C2-C8-C9 64°; N12-C13-P14-C15 19°; C13-P14-C16-N17 115°", "delta_e_kj_per_mol": 8.31}
{"conformer": "4", "shape": "C1-C2-C3-S4 81°; C2-C3-S4-C5 166°; C1-C2-C8-C9 54°; N12-C13-P14-C15 -41°; C13-P14-C16-N17 79°; hydrogen bond O24-H···O7 1.96 Å", "delta_e_kj_per_mol": 26.00}
{"conformer": "5", "shape": "C1-C2-C3-S4 69°; C2-C3-S4-C5 -90°; C1-C2-C8-C9 -86°; N12-C13-P14-C15 -36°; C13-P14-C16-N17 175°", "delta_e_kj_per_mol": 35.68}

C[C@H](CS(C)(=O)=O)c1c(Cl)nnc([P@@](C)C[N+](=O)[O-])c1[C@@](C)(N)O:

{"conformer": "1", "shape": "C1-C2-C3-S4 103°; C2-C3-S4-C5 -62°; C1-C2-C8-C9 73°; N12-C13-P14-C15 -77°; C13-P14-C16-N17 168°", "delta_e_kj_per_mol": 0.00}
{"conformer": "2", "shape": "C1-C2-C3-S4 64°; C2-C3-S4-C5 161°; C1-C2-C8-C9 56°; N12-C13-P14-C15 -39°; C13-P14-C16-N17 81°", "delta_e_kj_per_mol": 2.40}
{"conformer": "3", "shape": "C1-C2-C3-S4 161°; C2-C3-S4-C5 -173°; C1-C2-C8-C9 -91°; N12-C13-P14-C15 -58°; C13-P14-C16-N17 89°", "delta_e_kj_per_mol": 5.42}
{"conformer": "4", "shape": "C1-C2-C3-S4 163°; C2-C3-S4-C5 85°; C1-C2-C8-C9 73°; N12-C13-P14-C15 -60°; C13-P14-C16-N17 87°; hydrogen bond N23-H···O6 2.06 Å", "delta_e_kj_per_mol": 5.60}
{"conformer": "5", "shape": "C1-C2-C3-S4 80°; C2-C3-S4-C5 66°; C1-C2-C8-C9 72°; N12-C13-P14-C15 -76°; C13-P14-C16-N17 166°", "delta_e_kj_per_mol": 9.84}

NCc1nnnn1C(N)=O:

{"conformer": "1", "shape": "H11-N1-C2-C3 55°; N1-C2-C3-N4 -109°; N6-N7-C8-N9 -5°; N7-C8-N9-H15 3°", "delta_e_kj_per_mol": 0.00}
{"conformer": "2", "shape": "H11-N1-C2-C3 57°; N1-C2-C3-N4 0°; N6-N7-C8-N9 -1°; N7-C8-N9-H15 180°", "delta_e_kj_per_mol": 2.72}
{"conformer": "3", "shape": "H11-N1-C2-C3 158°; N1-C2-C3-N4 -115°; N6-N7-C8-N9 1°; N7-C8-N9-H15 -180°; hydrogen bond N1-H···O10 2.22 Å", "delta_e_kj_per_mol": 3.52}
{"conformer": "4", "shape": "H11-N1-C2-C3 45°; N1-C2-C3-N4 -17°; N6-N7-C8-N9 4°; N7-C8-N9-H15 -178°", "delta_e_kj_per_mol": 8.85}
{"conformer": "5", "shape": "H11-N1-C2-C3 -160°; N1-C2-C3-N4 -101°; N6-N7-C8-N9 10°; N7-C8-N9-H15 -175°", "delta_e_kj_per_mol": 9.32}